# Computed enthalpies of isomers (gas phase, 298.15 K)

## C12H13N5O3 (±4 kJ/mol)

isomer,ΔH relative to the lowest isomer listed (kJ/mol)
O=C(Nc1cc([N+](=O)[O-])c2c[nH]nc2c1)[C@H]1CCNC1,65.0
NNc1ncoc1C(=O)CN1COCc2ccncc21,0.0

## C12H13NO3 (±1.1 kJ/mol)

isomer,ΔH relative to the lowest isomer listed (kJ/mol)
COC(=O)CC(=O)/C=C\c1ccc(N)cc1,19.5
COC(=O)CC(=O)/C=C/c1ccc(N)cc1,0.0

## C14H15F (±1 kJ/mol)

isomer,ΔH relative to the lowest isomer listed (kJ/mol)
FC[C@@H]1C=C[C@@H](Cc2ccccc2)C=C1,5.4
FC[C@@H]1C=C[C@H](Cc2ccccc2)C=C1,0.0